Calculated reaction thermochemistry (isolated molecules, 298.15 K, from a machine-learned potential, ±0.8 kcal/mol):

reaction,ΔH (kcal/mol),ΔG (kcal/mol)
CS(=O)(=O)C1CCC1C(N)=O + C -> CC1CCC1S(C)(=O)=O + NC=O,10.9,8.2
CS(=O)(=O)C1CCC1C(N)=O + ClCl -> CS(=O)(=O)C1(Cl)CCC1C(N)=O + Cl,-27.3,-26.2
CS(=O)(=O)C1CCC2(S(=O)(=O)C3(Br)CC3)CNC2C1 + N -> CS(=O)(=O)C1CCC2(S(=O)(=O)C3(N)CC3)CNC2C1 + Br,-3.7,-3.2
CS(=O)(=O)C1CCC2(S(=O)(=O)C3(Br)CC3)CNC2C1 + ClCl -> CS(=O)(=O)C1(Cl)CCC2(S(=O)(=O)C3(Br)CC3)CNC2C1 + Cl,-28.8,-27.7
CS(=O)(=O)C1CCC2OCCCC21 + ClCl -> CS(=O)(=O)C1CCC2OC(Cl)CCC21 + Cl,-30.9,-30.4
CS(=O)(=O)C1CCC2OCCCC21 + ClCl -> CS(=O)(=O)C1(Cl)CCC2OCCCC21 + Cl,-26.0,-24.8
CS(=O)(=O)C1CCCC(C=Nc2cncs2)C1 + ClCl -> CS(=O)(=O)C1CC(Cl)CC(C=Nc2cncs2)C1 + Cl,-30.4,-29.3
CS(=O)(=O)C1CCCC(C=Nc2cncs2)C1 + C -> C=Nc1cncs1 + CC1CCCC(S(C)(=O)=O)C1,9.7,6.9
CS(=O)(=O)C1CCCCCCS1 + OO -> CS(=O)(=O)C1CCCCCCS1=O + O,-48.1,-46.5
CS(=O)(=O)C1CCCCCCS1 + ClCl -> CS(=O)(=O)C1CCC(Cl)CCCS1 + Cl,-31.0,-30.6
CS(=O)(=O)C1CCCN1 + ClCl -> CS(=O)(=O)C1CCC(Cl)N1 + Cl,-35.5,-34.8
CS(=O)(=O)C1CCCN1 + ClCl -> O=S(=O)(CCl)C1CCCN1 + Cl,-24.3,-23.5
CS(=O)(=O)C1CCCS1 + ClCl -> CS(=O)(=O)C1(Cl)CCCS1 + Cl,-25.6,-24.9
CS(=O)(=O)C1CCCS1 + ClCl -> CS(=O)(=O)C1SCCC1Cl + Cl,-29.0,-28.2
CS(=O)(=O)C1CCCc2ncnc(C(=O)NC3CC3)c21 + ClCl -> CS(=O)(=O)C1c2c(ncnc2C(=O)NC2CC2)CCC1Cl + Cl,-29.5,-29.0
CS(=O)(=O)C1CCCc2ncnc(C(=O)NC3CC3)c21 + C -> Cc1ncnc2c1C(S(C)(=O)=O)CCC2 + O=CNC1CC1,12.2,8.2
CS(=O)(=O)C1CCCc2scc(C(F)F)c21 + ClCl -> CS(=O)(=O)C1CCCc2sc(Cl)c(C(F)F)c21 + Cl,-22.2,-21.4
CS(=O)(=O)C1CCCc2scc(C(F)F)c21 + ClCl -> CS(=O)(=O)C1CCCc2scc(C(F)(F)Cl)c21 + Cl,-26.3,-25.5
CS(=O)(=O)C1CCNC1CCO + ClCl -> CS(=O)(=O)C1(Cl)CCNC1CCO + Cl,-26.7,-26.6
CS(=O)(=O)C1CCNC1CCO + ClCl -> CS(=O)(=O)C1C(Cl)CNC1CCO + Cl,-28.0,-27.4